**Calculated proton affinities of CS(=O)(=O)C1CC1O (gas phase, 298.15 K, ±1.9 kJ/mol)**

| ion formed | atom | proton affinity (kJ/mol) |
| --- | --- | --- |
| CS(=O)(=[OH+])C1CC1O | O | 831.0 |